Binding of pairs of molecules (calculated, gas phase, best geometry found, against the relaxed molecules far apart, ±0.1 kcal/mol):

| pair | interaction energy (kcal/mol) |
| --- | --- |
| C=C/C=N/C=C with hydrogen chloride (Cl) | -9.1 |